Distorted molecules: calculated positions (Å) and forces (eV/Å, ±0.009); atoms in the order of the SMILES, hydrogens last

## COC/C=C/C=C\C=C\Cc1ccccc1

Energy above the relaxed shape: 2.387 eV

| atom | x (Å) | y (Å) | z (Å) | Fx (eV/Å) | Fy (eV/Å) | Fz (eV/Å) |
| --- | --- | --- | --- | --- | --- | --- |
| C1 | 1.019 | 2.883 | 1.493 | -4.747 | 4.922 | -6.445 |
| O2 | 1.874 | 2.852 | 0.362 | -0.396 | 1.287 | -2.413 |
| C3 | 1.393 | 3.755 | -0.751 | 2.436 | -1.078 | 0.565 |
| C4 | 0.281 | 3.206 | -1.566 | 0.485 | 2.471 | -0.861 |
| C5 | -0.169 | 1.988 | -1.497 | -2.018 | -1.515 | -1.684 |
| C6 | -1.232 | 1.427 | -2.350 | 0.136 | 1.607 | -0.143 |
| C7 | -1.730 | 0.193 | -2.261 | -0.958 | -1.172 | -1.168 |
| C8 | -1.300 | -0.882 | -1.409 | 3.120 | 4.122 | 2.535 |
| C9 | -1.753 | -2.073 | -1.374 | -3.085 | -5.379 | -1.096 |
| C10 | -1.363 | -3.236 | -0.449 | -1.896 | 2.897 | 3.610 |
| C11 | -0.387 | -2.779 | 0.695 | 1.419 | -1.573 | -3.639 |
| C12 | -0.722 | -2.289 | 1.909 | -6.271 | 0.499 | -0.599 |
| C13 | 0.130 | -1.787 | 2.802 | 2.017 | 1.693 | 3.173 |
| C14 | 1.521 | -1.868 | 2.583 | -2.017 | -0.826 | -2.797 |
| C15 | 1.915 | -2.385 | 1.313 | 0.644 | -0.118 | 0.830 |
| C16 | 0.987 | -2.839 | 0.354 | -0.548 | 1.214 | 3.520 |
| H17 | 1.400 | 2.234 | 2.073 | 2.298 | -4.304 | 4.786 |
| H18 | -0.076 | 2.620 | 1.121 | 1.957 | 0.160 | 1.144 |
| H19 | 0.961 | 3.941 | 1.787 | 0.073 | -0.504 | 0.844 |
| H20 | 2.331 | 3.987 | -1.403 | -1.548 | -0.652 | 1.116 |
| H21 | 1.086 | 4.708 | -0.355 | -0.078 | 0.488 | 0.573 |
| H22 | -0.138 | 3.947 | -2.295 | 0.252 | -0.759 | 0.635 |
| H23 | 0.253 | 1.301 | -0.857 | 1.067 | -1.128 | 1.544 |
| H24 | -1.653 | 2.125 | -3.097 | 0.171 | -0.505 | 0.425 |
| H25 | -2.513 | -0.158 | -2.960 | 0.365 | 0.654 | 0.237 |
| H26 | -0.530 | -0.593 | -0.597 | -1.051 | -0.583 | -1.394 |
| H27 | -2.611 | -2.408 | -2.090 | 1.574 | 0.814 | 1.018 |
| H28 | -2.324 | -3.592 | 0.082 | 1.254 | 0.423 | -0.924 |
| H29 | -0.968 | -4.046 | -0.947 | 0.904 | -1.660 | -1.274 |
| H30 | -1.923 | -2.139 | 2.056 | 3.006 | -0.466 | -0.018 |
| H31 | -0.276 | -1.252 | 3.715 | 0.632 | -0.905 | -1.103 |
| H32 | 2.215 | -1.477 | 3.247 | 1.114 | 0.510 | 1.109 |
| H33 | 3.003 | -2.480 | 1.131 | -0.797 | 0.129 | -0.097 |
| H34 | 1.349 | -3.247 | -0.516 | 0.484 | -0.763 | -2.008 |

## CO[C@@](O)(CN)CN(C)C

Energy above the relaxed shape: 0.397 eV

| atom | x (Å) | y (Å) | z (Å) | Fx (eV/Å) | Fy (eV/Å) | Fz (eV/Å) |
| --- | --- | --- | --- | --- | --- | --- |
| C1 | 0.900 | 2.465 | -1.236 | 0.709 | -2.980 | -1.528 |
| O2 | 0.720 | 1.525 | -0.168 | 0.198 | 0.264 | -0.547 |
| C3 | 0.548 | 0.162 | -0.571 | -0.822 | 0.735 | -0.360 |
| O4 | -0.481 | 0.042 | -1.515 | 0.442 | 0.025 | -0.362 |
| C5 | 1.805 | -0.424 | -1.157 | 0.109 | 1.444 | -1.599 |
| N6 | 1.626 | -1.777 | -1.530 | -2.145 | -1.410 | -0.756 |
| C7 | 0.139 | -0.542 | 0.669 | -0.382 | -1.610 | 2.558 |
| N8 | -1.293 | -0.402 | 1.025 | 0.652 | 0.923 | -1.612 |
| C9 | -1.832 | -1.538 | 1.676 | -0.934 | -1.055 | -0.232 |
| C10 | -1.600 | 0.808 | 1.753 | 1.001 | 0.735 | 0.705 |
| H11 | 0.761 | 3.414 | -0.874 | -0.375 | 2.087 | 1.020 |
| H12 | 0.208 | 2.251 | -2.064 | -0.025 | 0.161 | 0.402 |
| H13 | 1.910 | 2.371 | -1.675 | -0.269 | 0.195 | 0.352 |
| H14 | -1.272 | -0.086 | -0.980 | -0.382 | -0.022 | 0.211 |
| H15 | 2.570 | -0.334 | -0.435 | 0.938 | 0.052 | 0.880 |
| H16 | 2.092 | 0.216 | -2.025 | -0.120 | -0.152 | 0.506 |
| H17 | 0.870 | -1.866 | -2.236 | 0.586 | 0.290 | 0.887 |
| H18 | 2.400 | -2.214 | -1.963 | 1.110 | -0.089 | -0.157 |
| H19 | 0.325 | -1.638 | 0.582 | -0.049 | 0.857 | -0.271 |
| H20 | 0.762 | -0.201 | 1.526 | -0.117 | -0.030 | -0.458 |
| H21 | -1.391 | -1.723 | 2.640 | 0.255 | -0.023 | 0.824 |
| H22 | -2.919 | -1.411 | 1.801 | 0.395 | -0.013 | 0.052 |
| H23 | -1.685 | -2.453 | 1.091 | 0.021 | 0.245 | -0.076 |
| H24 | -1.141 | 0.771 | 2.781 | -0.358 | 0.047 | -0.542 |
| H25 | -2.675 | 0.929 | 1.871 | 0.003 | -0.019 | -0.105 |
| H26 | -1.157 | 1.694 | 1.252 | -0.439 | -0.657 | 0.208 |

## C=CC[C@@H]1COC(=O)[C@H]1C(C)(C)C

Energy above the relaxed shape: 0.595 eV

| atom | x (Å) | y (Å) | z (Å) | Fx (eV/Å) | Fy (eV/Å) | Fz (eV/Å) |
| --- | --- | --- | --- | --- | --- | --- |
| C1 | 1.406 | 0.724 | -3.176 | -0.018 | -0.023 | 0.007 |
| C2 | 0.289 | 0.102 | -2.803 | -0.005 | -0.007 | -0.026 |
| C3 | -0.848 | 0.756 | -2.084 | -0.237 | -0.084 | -0.135 |
| C4 | -1.080 | 0.162 | -0.690 | 1.151 | 0.370 | -0.342 |
| C5 | -2.277 | 0.825 | -0.004 | 0.352 | -0.039 | 0.164 |
| O6 | -1.746 | 1.883 | 0.803 | 0.255 | -0.318 | 0.069 |
| C7 | -0.411 | 1.726 | 0.984 | 1.024 | 0.074 | -0.806 |
| O8 | 0.227 | 2.507 | 1.630 | -0.141 | 0.059 | 0.240 |
| C9 | 0.189 | 0.517 | 0.191 | -8.287 | -2.293 | 4.848 |
| C10 | 0.505 | -0.647 | 1.233 | 0.731 | 0.523 | -0.697 |
| C11 | -0.665 | -1.102 | 2.104 | -0.106 | 0.319 | -0.285 |
| C12 | 1.640 | -0.154 | 2.130 | 0.068 | -0.150 | 0.081 |
| C13 | 1.025 | -1.828 | 0.413 | 0.045 | -0.074 | 0.092 |
| H14 | 1.550 | 1.779 | -2.982 | 0.003 | 0.018 | -0.002 |
| H15 | 2.199 | 0.199 | -3.688 | 0.010 | -0.001 | -0.005 |
| H16 | 0.180 | -0.958 | -3.011 | 0.000 | 0.011 | 0.005 |
| H17 | -0.662 | 1.830 | -1.994 | -0.003 | 0.009 | -0.002 |
| H18 | -1.765 | 0.635 | -2.667 | 0.006 | 0.031 | -0.066 |
| H19 | -1.249 | -0.911 | -0.783 | 0.090 | -0.001 | 0.051 |
| H20 | -2.971 | 1.274 | -0.711 | 0.019 | -0.018 | -0.032 |
| H21 | -2.821 | 0.140 | 0.646 | 0.010 | 0.004 | -0.015 |
| H22 | 0.972 | 0.767 | -0.305 | 4.979 | 1.584 | -3.167 |
| H23 | -1.465 | -1.542 | 1.508 | -0.013 | -0.006 | 0.008 |
| H24 | -0.325 | -1.861 | 2.809 | 0.062 | 0.034 | -0.050 |
| H25 | -1.078 | -0.273 | 2.682 | -0.018 | -0.004 | 0.021 |
| H26 | 1.981 | -0.974 | 2.765 | 0.027 | 0.021 | 0.027 |
| H27 | 1.329 | 0.672 | 2.763 | -0.012 | 0.008 | 0.006 |
| H28 | 2.487 | 0.184 | 1.531 | 0.000 | -0.005 | 0.015 |
| H29 | 0.254 | -2.266 | -0.221 | -0.012 | 0.007 | -0.004 |
| H30 | 1.854 | -1.520 | -0.224 | 0.004 | -0.017 | 0.003 |
| H31 | 1.383 | -2.610 | 1.083 | 0.014 | -0.038 | -0.008 |